Calculated conformers (gas phase, atoms numbered as in the SMILES, hydrogens last, ±0.1 kcal/mol)

NC[C@]1(Cl)CC[C@@H]1S(N)(=O)=O

| conformer | shape | ΔE (kcal/mol) |
| --- | --- | --- |
| 1 | H12-N1-C2-C3 60°; N1-C2-C3-Cl4 -66°; C6-C7-S8-N9 178°; C7-S8-N9-H21 67°; hydrogen bond N9-H···N1 2.05 Å | 0.00 |
| 2 | H12-N1-C2-C3 42°; N1-C2-C3-Cl4 -64°; C6-C7-S8-N9 -56°; C7-S8-N9-H21 144°; hydrogen bond N9-H···N1 2.09 Å | 0.83 |
| 3 | H12-N1-C2-C3 55°; N1-C2-C3-Cl4 -58°; C6-C7-S8-N9 72°; C7-S8-N9-H21 -120°; hydrogen bond N1-H···O11 2.26 Å | 0.92 |
| 4 | H12-N1-C2-C3 173°; N1-C2-C3-Cl4 65°; C6-C7-S8-N9 76°; C7-S8-N9-H21 112° | 1.47 |
| 5 | H12-N1-C2-C3 88°; N1-C2-C3-Cl4 169°; C6-C7-S8-N9 74°; C7-S8-N9-H21 -121°; hydrogen bond N1-H···O10 2.12 Å | 1.53 |

NC[C@]1(Cl)CCCOC1

| conformer | shape | ΔE (kcal/mol) |
| --- | --- | --- |
| 1 | H10-N1-C2-C3 -175°; N1-C2-C3-Cl4 -63°; C2 on C3 equatorial; Cl4 on C3 axial | 0.00 |
| 2 | H10-N1-C2-C3 61°; N1-C2-C3-Cl4 60°; C2 on C3 equatorial; Cl4 on C3 axial | 0.30 |
| 3 | H10-N1-C2-C3 -63°; N1-C2-C3-Cl4 -59°; C2 on C3 equatorial; Cl4 on C3 axial | 0.32 |
| 4 | H10-N1-C2-C3 155°; N1-C2-C3-Cl4 178°; C2 on C3 equatorial; Cl4 on C3 axial | 1.17 |
| 5 | H10-N1-C2-C3 61°; N1-C2-C3-Cl4 178°; C2 on C3 equatorial; Cl4 on C3 axial | 1.88 |